**Geometry and vibrations of C=CC[C@@H](/C=C/C(N)=O)OC=C, C9H13NO2, computed (gas phase, Å, at the energy minimum)**

25
C=CC[C@@H](/C=C/C(N)=O)OC=C
H 2.8633 -1.7448 -1.6462
C -0.5393 -0.6916 -0.1253
H 0.1366 2.6743 -0.4602
H -1.4506 -0.0766 1.6904
O -0.1192 -2.6763 -2.0923
C -0.8139 2.2562 -0.7690
O 0.3431 0.9030 1.4893
H -1.8426 2.2178 1.0996
C 0.6723 -1.0312 -0.5563
H -2.1636 1.9889 -2.3656
H -1.3955 -1.1918 -0.5663
H -2.5299 1.1604 -0.1341
C -0.8311 0.3585 0.8988
H 1.7279 0.7734 2.9295
C -1.5947 1.5351 0.2846
H 1.1999 -1.4342 3.7385
C 0.8197 -2.0681 -1.6123
H 1.5586 -0.5616 -0.1494
H 2.2700 -2.9436 -2.7447
H -0.6259 2.9357 -2.7539
N 2.1047 -2.2936 -1.9993
C 0.6325 -1.0329 2.9145
C 0.9316 0.1929 2.4857
H -0.1324 -1.6512 2.4722
C -1.2217 2.4014 -2.0282

Harmonic vibrations (cm^-1): 31, 50, 63, 77, 92, 111, 124, 146, 183, 228, 254, 268, 332, 393, 459, 494, 558, 584, 610, 663, 697, 709, 761, 840, 847, 874, 907, 916, 939, 976, 988, 990, 1004, 1024, 1038, 1078, 1102, 1180, 1235, 1245, 1254, 1303, 1314, 1321, 1357, 1374, 1386, 1401, 1447, 1460, 1480, 1627, 1679, 1696, 1716, 1762, 3015, 3043, 3093, 3143, 3160, 3169, 3178, 3180, 3203, 3236, 3273, 3616, 3757
Zero-point energy: 542.6 kJ/mol
Entropy at 298.15 K (vibrations below 60 cm^-1 counted as 60): 494.7 J/(mol K)
Rotational constants (GHz): 0.954, 0.688, 0.464